Reaction enthalpies from bond strengths (calculated, isolated molecules, 298.15 K, bond dissociation enthalpies in kJ/mol, ±2 kJ/mol):

NCCC(Cl)C[N+](=O)[O-] + BrBr → NCCC(Cl)Br + O=[N+]([O-])CBr
Broken: C-C in NCCC(Cl)C[N+](=O)[O-] 365, Br-Br in BrBr 192
Formed: C-Br in NCCC(Cl)Br 276, C-Br in O=[N+]([O-])CBr 265
ΔH = 557 - 541 = 16 kJ/mol